Conformers (computed, isolated molecules, atoms numbered as in the SMILES, hydrogens last, machine-learned potential, ±0.004 eV)

NCON(CSc1ccno1)c1ccc2ccsc2c1Cl

conformer: shape, ΔE (eV)
1: H22-N1-C2-O3 -66°; N1-C2-O3-N4 66°; C2-O3-N4-C5 123°; O3-N4-C5-S6 61°; N4-C5-S6-C7 82°, 0.000
2: H22-N1-C2-O3 66°; N1-C2-O3-N4 -66°; C2-O3-N4-C5 -122°; O3-N4-C5-S6 -63°; N4-C5-S6-C7 -84°, 0.002
3: H22-N1-C2-O3 -56°; N1-C2-O3-N4 -64°; C2-O3-N4-C5 -124°; O3-N4-C5-S6 72°; N4-C5-S6-C7 71°, 0.039
4: H22-N1-C2-O3 -54°; N1-C2-O3-N4 -62°; C2-O3-N4-C5 -124°; O3-N4-C5-S6 73°; N4-C5-S6-C7 69°, 0.059
5: H22-N1-C2-O3 62°; N1-C2-O3-N4 180°; C2-O3-N4-C5 -128°; O3-N4-C5-S6 72°; N4-C5-S6-C7 73°, 0.098

C=C[C@@H](N/C=C/C#CC)[S@@](C)=O

1: C1-C2-C3-N4 -4°; C2-C3-N4-C5 -81°; C3-N4-C5-C6 -1°; C2-C3-S10-C11 162°; hydrogen bond N4-H···O12 2.19 Å, 0.000
2: C1-C2-C3-N4 0°; C2-C3-N4-C5 -101°; C3-N4-C5-C6 14°; C2-C3-S10-C11 159°; hydrogen bond N4-H···O12 2.12 Å, 0.000
3: C1-C2-C3-N4 143°; C2-C3-N4-C5 -78°; C3-N4-C5-C6 15°; C2-C3-S10-C11 87°; hydrogen bond N4-H···O12 2.14 Å, 0.010
4: C1-C2-C3-N4 132°; C2-C3-N4-C5 -64°; C3-N4-C5-C6 -147°; C2-C3-S10-C11 81°; hydrogen bond N4-H···O12 2.25 Å, 0.048
5: C1-C2-C3-N4 -3°; C2-C3-N4-C5 -72°; C3-N4-C5-C6 156°; C2-C3-S10-C11 166°, 0.057

C=C[C@@H](N/C=C/C#CC)[S@](C)=O

1: C1-C2-C3-N4 155°; C2-C3-N4-C5 -75°; C3-N4-C5-C6 15°; C2-C3-S10-C11 -53°; hydrogen bond N4-H···O12 2.11 Å, 0.000
2: C1-C2-C3-N4 145°; C2-C3-N4-C5 -65°; C3-N4-C5-C6 -147°; C2-C3-S10-C11 -55°; hydrogen bond N4-H···O12 2.19 Å, 0.056
3: C1-C2-C3-N4 145°; C2-C3-N4-C5 -64°; C3-N4-C5-C6 -147°; C2-C3-S10-C11 -55°; hydrogen bond N4-H···O12 2.20 Å, 0.056
4: C1-C2-C3-N4 125°; C2-C3-N4-C5 -166°; C3-N4-C5-C6 12°; C2-C3-S10-C11 58°, 0.081
5: C1-C2-C3-N4 12°; C2-C3-N4-C5 -98°; C3-N4-C5-C6 157°; C2-C3-S10-C11 163°, 0.112

C=C[C@@H](N/C=C\C#CC)[S@@](C)=O

1: C1-C2-C3-N4 -5°; C2-C3-N4-C5 -73°; C3-N4-C5-C6 152°; C2-C3-S10-C11 168°, 0.000
2: C1-C2-C3-N4 124°; C2-C3-N4-C5 -66°; C3-N4-C5-C6 153°; C2-C3-S10-C11 172°, 0.033
3: C1-C2-C3-N4 -2°; C2-C3-N4-C5 -82°; C3-N4-C5-C6 -9°; C2-C3-S10-C11 164°; hydrogen bond N4-H···O12 2.20 Å, 0.044
4: C1-C2-C3-N4 117°; C2-C3-N4-C5 -72°; C3-N4-C5-C6 -28°; C2-C3-S10-C11 171°; hydrogen bond N4-H···O12 2.26 Å, 0.047
5: C1-C2-C3-N4 121°; C2-C3-N4-C5 33°; C3-N4-C5-C6 149°; C2-C3-S10-C11 74°, 0.054

C=C[C@@H](N/C=C\C#CC)[S@](C)=O

1: C1-C2-C3-N4 145°; C2-C3-N4-C5 -63°; C3-N4-C5-C6 -151°; C2-C3-S10-C11 -56°; hydrogen bond N4-H···O12 2.24 Å, 0.000
2: C1-C2-C3-N4 9°; C2-C3-N4-C5 -94°; C3-N4-C5-C6 152°; C2-C3-S10-C11 163°, 0.010
3: C1-C2-C3-N4 -9°; C2-C3-N4-C5 -72°; C3-N4-C5-C6 -149°; C2-C3-S10-C11 -60°; hydrogen bond N4-H···O12 2.21 Å, 0.023
4: C1-C2-C3-N4 11°; C2-C3-N4-C5 55°; C3-N4-C5-C6 -163°; C2-C3-S10-C11 164°, 0.065
5: C1-C2-C3-N4 125°; C2-C3-N4-C5 -173°; C3-N4-C5-C6 17°; C2-C3-S10-C11 66°, 0.067

CC(C)N[C@@H](CCl)C(=O)O

1: C1-C2-N4-C5 -170°; C2-N4-C5-C6 138°; N4-C5-C6-Cl7 -63°; N4-C5-C8-O9 169°; C5-C8-O10-H22 4°; hydrogen bond O10-H···N4 1.90 Å, 0.000
2: C1-C2-N4-C5 -73°; C2-N4-C5-C6 151°; N4-C5-C6-Cl7 -65°; N4-C5-C8-O9 166°; C5-C8-O10-H22 3°; hydrogen bond O10-H···N4 1.89 Å, 0.019
3: C1-C2-N4-C5 160°; C2-N4-C5-C6 165°; N4-C5-C6-Cl7 65°; N4-C5-C8-O9 -8°; C5-C8-O10-H22 178°, 0.053
4: C1-C2-N4-C5 -67°; C2-N4-C5-C6 143°; N4-C5-C6-Cl7 -65°; N4-C5-C8-O9 167°; C5-C8-O10-H22 5°; hydrogen bond O10-H···N4 1.89 Å, 0.062
5: C1-C2-N4-C5 163°; C2-N4-C5-C6 172°; N4-C5-C6-Cl7 180°; N4-C5-C8-O9 -50°; C5-C8-O10-H22 179°, 0.091